Isomers (calculated, gas phase, 298.15 K):

C7H12ClN (±0.8 kJ/mol)

isomer: enthalpy above the lowest of these (kJ/mol)
CN(/C=C\C1CC1)CCl: 12
CN(/C=C/C1CC1)CCl: 0

C14H19F (±1 kJ/mol)

FC[C@@H]1CC[C@H](Cc2ccccc2)CC1: 7
FC[C@@H]1CC[C@@H](Cc2ccccc2)CC1: 0

C16H29N5O (±4 kJ/mol)

CC(C)[C@H]1CC[C@H](CN)CN[C@@H]2C[C@H](Oc3nnc[nH]3)C[C@@H]21: 104
O=C(N[C@H]1C[C@H]2NCCCN[C@H]3CCC[C@]23N1)N1CCCC1: 0

C13H22N3OP (±3 kJ/mol)

CC(C)c1cnc2c(n1)[C@H](CNCO)[C@H]2P(C)C: 208
CP(C)N(C(=O)NC1CCCCC1)c1cc[nH]c1: 0

C12H18N4O2S (±1.2 kJ/mol)

O=C(Oc1cnn[nH]1)[C@H]1CCN[C@H]2CCSC[C@@H]2C1: 11
O=C(Oc1cnn[nH]1)[C@H]1CCN[C@@H]2CCSC[C@@H]2C1: 7
O=C(Oc1cnn[nH]1)[C@H]1CCN[C@@H]2CCSC[C@H]2C1: 2
O=C(Oc1cnn[nH]1)[C@H]1CCN[C@H]2CCSC[C@H]2C1: 0

C4H6N2O3S (±0.8 kJ/mol)

CS(=O)(=O)/C(CC#N)=N\O: 9
CS(=O)(=O)/C(CC#N)=N/O: 0

C17H25BN2O3 (±1.4 kJ/mol)

C[C@H]1CCC[C@H]2NCC[C@@H](C(=O)Nc3ccccc3B(O)O)[C@@H]12: 27
C[C@H]1CCC[C@H]2NCC[C@H](C(=O)Nc3ccccc3B(O)O)[C@@H]12: 10
C[C@H]1CCC[C@@H]2NCC[C@@H](C(=O)Nc3ccccc3B(O)O)[C@H]12: 6
C[C@H]1CCC[C@@H]2NCC[C@H](C(=O)Nc3ccccc3B(O)O)[C@@H]12: 0

C13H17ClO (±1 kJ/mol)

CC(C)(C)[C@H](O)/C=C\c1ccc(Cl)cc1: 11
CC(C)(C)[C@H](O)/C=C/c1ccc(Cl)cc1: 0